**Conformers (calculated, gas phase, atoms numbered as in the SMILES, hydrogens last, machine-learned potential, ±0.1 kcal/mol)**

**C=CO[C@@H](/C=C/S(C)(=O)=O)Cc1ccccc1**

| conformer | shape | ΔE (kcal/mol) |
| --- | --- | --- |
| 1 | C1-C2-O3-C4 0°; C2-O3-C4-C5 160°; O3-C4-C5-C6 3°; C5-C6-S7-C8 -110°; O3-C4-C11-C12 -69° | 0.00 |
| 2 | C1-C2-O3-C4 -1°; C2-O3-C4-C5 72°; O3-C4-C5-C6 -151°; C5-C6-S7-C8 114°; O3-C4-C11-C12 175° | 0.27 |
| 3 | C1-C2-O3-C4 -7°; C2-O3-C4-C5 81°; O3-C4-C5-C6 10°; C5-C6-S7-C8 115°; O3-C4-C11-C12 67° | 0.50 |
| 4 | C1-C2-O3-C4 -6°; C2-O3-C4-C5 78°; O3-C4-C5-C6 14°; C5-C6-S7-C8 114°; O3-C4-C11-C12 -62° | 0.55 |
| 5 | C1-C2-O3-C4 -1°; C2-O3-C4-C5 160°; O3-C4-C5-C6 9°; C5-C6-S7-C8 115°; O3-C4-C11-C12 -57° | 0.91 |

**Nc1ccc(CBOc2ccccc2)cc1**

| conformer | shape | ΔE (kcal/mol) |
| --- | --- | --- |
| 1 | H17-N1-C2-C3 -27°; C4-C5-C6-B7 -98°; C5-C6-B7-O8 -99°; C6-B7-O8-C9 170°; B7-O8-C9-C10 -51° | 0.00 |
| 2 | H17-N1-C2-C3 156°; C4-C5-C6-B7 -81°; C5-C6-B7-O8 100°; C6-B7-O8-C9 -171°; B7-O8-C9-C10 -133° | 0.05 |
| 3 | H17-N1-C2-C3 -155°; C4-C5-C6-B7 96°; C5-C6-B7-O8 100°; C6-B7-O8-C9 -176°; B7-O8-C9-C10 129° | 0.47 |
| 4 | H17-N1-C2-C3 28°; C4-C5-C6-B7 -76°; C5-C6-B7-O8 97°; C6-B7-O8-C9 -177°; B7-O8-C9-C10 -52° | 0.48 |
| 5 | H17-N1-C2-C3 155°; C4-C5-C6-B7 66°; C5-C6-B7-O8 67°; C6-B7-O8-C9 1°; B7-O8-C9-C10 76° | 0.93 |

**CC(C)(C)[C@@H]1C[C@@H](/C=N/O)C[C@@](N)(O)C1**

| conformer | shape | ΔE (kcal/mol) |
| --- | --- | --- |
| 1 | C1-C2-C5-C6 -178°; C6-C7-C8-N9 122°; C8-N9-O10-H30 -180°; C11-C12-N13-H33 65°; C11-C12-O14-H35 10°; C2 on C5 equatorial; C8 on C7 axial; N13 on C12 equatorial; O14 on C12 axial; hydrogen bond O14-H···N9 1.90 Å | 0.00 |
| 2 | C1-C2-C5-C6 -179°; C6-C7-C8-N9 -20°; C8-N9-O10-H30 -180°; C11-C12-N13-H33 66°; C11-C12-O14-H35 169°; C2 on C5 equatorial; C8 on C7 axial; N13 on C12 equatorial; O14 on C12 axial | 1.66 |
| 3 | C1-C2-C5-C6 -59°; C6-C7-C8-N9 -120°; C8-N9-O10-H30 -180°; C11-C12-N13-H33 -170°; C11-C12-O14-H35 -74°; C2 on C5 equatorial; C8 on C7 axial; N13 on C12 equatorial; O14 on C12 axial | 1.69 |